# Acidities of CP(C)C(N)c1ccc2ccccc2c1Cl, computed (gas phase, 298.15 K, from a machine-learned potential, ±0.6 kcal/mol)

ion formed: atom | deprotonation enthalpy (kcal/mol)
CP(C)C([NH-])c1ccc2ccccc2c1Cl: N | 373.6